Calculated bond strengths (isolated molecules, 298.15 K, from a machine-learned potential, ±2 kJ/mol)

CC(=O)CC(C)CO

bond: radicals formed | bond dissociation enthalpy (kJ/mol)
O-H: CC(=O)CC(C)C[O] + hydrogen atom, [H] | 439.7
C-H: [CH2]C(CO)CC(C)=O + hydrogen atom, [H] | 426.5
C-H: C[C](CO)CC(C)=O + hydrogen atom, [H] | 404.8
C-H: [CH2]C(=O)CC(C)CO + hydrogen atom, [H] | 403.0
C-O: [CH2]C(C)CC(C)=O + hydroxyl radical, [OH] | 401.2
C-H: CC(=O)CC(C)[CH]O + hydrogen atom, [H] | 390.0
C-H: CC(=O)[CH]C(C)CO + hydrogen atom, [H] | 384.8
C-C: CC(=O)C[CH]CO + methyl radical, [CH3] | 370.9
C-C: C[CH]CC(C)=O + [CH2]O | 363.5
C-C: methyl radical, [CH3] + CC(CO)C[C]=O | 357.9
C-C: acetyl radical, C[C]=O + [CH2]C(C)CO | 356.4
C-C: [CH2]C(C)=O + C[CH]CO | 353.9

CC(=O)CC(O)CO

O-H: CC(=O)CC([O])CO + hydrogen atom, [H] | 453.9
O-H: CC(=O)CC(O)C[O] + hydrogen atom, [H] | 446.3
C-O: CC(=O)C[CH]CO + hydroxyl radical, [OH] | 411.4
C-O: [CH2]C(O)CC(C)=O + hydroxyl radical, [OH] | 406.4
C-H: [CH2]C(=O)CC(O)CO + hydrogen atom, [H] | 403.4
C-H: CC(=O)CC(O)[CH]O + hydrogen atom, [H] | 399.0
C-H: CC(=O)C[C](O)CO + hydrogen atom, [H] | 395.5
C-H: CC(=O)[CH]C(O)CO + hydrogen atom, [H] | 394.3
C-C: acetyl radical, C[C]=O + [CH2]C(O)CO | 363.0
C-C: methyl radical, [CH3] + O=[C]CC(O)CO | 360.7
C-C: CC(=O)C[CH]O + [CH2]O | 357.6
C-C: [CH2]C(C)=O + O[CH]CO | 349.6

CC(=O)NCC(C)CO

O-H: CC(=O)NCC(C)C[O] + hydrogen atom, [H] | 455.5
N-H: CC(=O)[N]CC(C)CO + hydrogen atom, [H] | 452.9
C-H: [CH2]C(CO)CNC(C)=O + hydrogen atom, [H] | 426.1
C-N: CC([NH])=O + [CH2]C(C)CO | 421.0
C-N: acetyl radical, C[C]=O + CC(C[NH])CO | 414.1
C-O: [CH2]C(C)CNC(C)=O + hydroxyl radical, [OH] | 413.9
C-H: [CH2]C(=O)NCC(C)CO + hydrogen atom, [H] | 412.4
C-H: C[C](CO)CNC(C)=O + hydrogen atom, [H] | 412.4
C-H: CC(=O)N[CH]C(C)CO + hydrogen atom, [H] | 405.2
C-H: CC(=O)NCC(C)[CH]O + hydrogen atom, [H] | 399.4
C-C: CC(=O)NC[CH]CO + methyl radical, [CH3] | 379.5
C-C: C[CH]CNC(C)=O + [CH2]O | 378.9
C-C: methyl radical, [CH3] + CC(CO)CN[C]=O | 376.9
C-C: [CH2]NC(C)=O + C[CH]CO | 365.0

CC(=O)NCC(N)CO

N-H: CC(=O)[N]CC(N)CO + hydrogen atom, [H] | 446.5
O-H: CC(=O)NCC(N)C[O] + hydrogen atom, [H] | 445.9
N-H: CC(=O)NCC([NH])CO + hydrogen atom, [H] | 412.8
C-H: [CH2]C(=O)NCC(N)CO + hydrogen atom, [H] | 411.9
C-N: CC([NH])=O + [CH2]C(N)CO | 409.5
C-H: CC(=O)N[CH]C(N)CO + hydrogen atom, [H] | 406.5
C-O: [CH2]C(N)CNC(C)=O + hydroxyl radical, [OH] | 406.3
C-N: acetyl radical, C[C]=O + [NH]CC(N)CO | 404.9
C-H: CC(=O)NCC(N)[CH]O + hydrogen atom, [H] | 400.3
C-H: CC(=O)NC[C](N)CO + hydrogen atom, [H] | 387.3
C-C: methyl radical, [CH3] + NC(CO)CN[C]=O | 376.5
C-N: CC(=O)NC[CH]CO + amino radical, [NH2] | 366.3
C-C: CC(=O)NC[CH]N + [CH2]O | 342.4
C-C: [CH2]NC(C)=O + N[CH]CO | 335.6

CC(=O)OCC(C)CO

O-H: CC(=O)OCC(C)C[O] + hydrogen atom, [H] | 450.0
C-H: [CH2]C(CO)COC(C)=O + hydrogen atom, [H] | 428.7
C-O: acetyl radical, C[C]=O + CC(C[O])CO | 428.7
C-H: CC(=O)O[CH]C(C)CO + hydrogen atom, [H] | 422.2
C-H: [CH2]C(=O)OCC(C)CO + hydrogen atom, [H] | 412.5
C-H: CC(=O)OCC(C)[CH]O + hydrogen atom, [H] | 408.7
C-O: [CH2]C(C)COC(C)=O + hydroxyl radical, [OH] | 407.5
C-H: C[C](CO)COC(C)=O + hydrogen atom, [H] | 407.1
C-C: methyl radical, [CH3] + CC(CO)CO[C]=O | 398.8
C-O: CC([O])=O + [CH2]C(C)CO | 386.0
C-C: [CH2]OC(C)=O + C[CH]CO | 383.4
C-C: CC(=O)OC[CH]CO + methyl radical, [CH3] | 378.1
C-C: C[CH]COC(C)=O + [CH2]O | 371.9

CC(=O)OCCCO

O-H: CC(=O)OCCC[O] + hydrogen atom, [H] | 451.0
C-O: acetyl radical, C[C]=O + [O]CCCO | 427.9
C-H: CC(=O)OC[CH]CO + hydrogen atom, [H] | 421.6
C-H: CC(=O)O[CH]CCO + hydrogen atom, [H] | 421.4
C-H: [CH2]C(=O)OCCCO + hydrogen atom, [H] | 412.4
C-O: [CH2]CCOC(C)=O + hydroxyl radical, [OH] | 407.6
C-H: CC(=O)OCC[CH]O + hydrogen atom, [H] | 404.1
C-C: methyl radical, [CH3] + O=[C]OCCCO | 398.9
C-C: [CH2]OC(C)=O + [CH2]CO | 388.1
C-O: CC([O])=O + [CH2]CCO | 386.6
C-C: [CH2]COC(C)=O + [CH2]O | 379.0